# Electron affinities of radicals (calculated, gas phase, 298.15 K, ±0.5 kcal/mol)

radical	anion	electron affinity (kcal/mol)
CSC(C)[CH]S(C)(=O)=O	CSC(C)[CH-]S(C)(=O)=O	53.3
[CH2]S(=O)(=O)CC(C)SC	[CH2-]S(=O)(=O)CC(C)SC	55.6
[NH]CC1CCC(Cl)C1	[NH-]CC1CCC(Cl)C1	25.0
CN=C(C)C[NH]	CN=C(C)C[NH-]	22.4
C1CC2=C(N=N[N]2)S1	C1Cc2[n-]nnc2S1	68.4
[CH2]C(=O)NCC=CF	[CH2-]C(=O)NCC=CF	39.2
CC(=O)[N]CC=CF	CC(=O)[N-]CC=CF	67.1